Enthalpies of isomers, calculated (gas phase, 298.15 K):

**C17H35N3OSi (±0.014 eV)**

isomer,relative enthalpy (eV)
CC(=O)N[C@@]1([Si](C)(C)C)CCC[C@@H](CC[C@]2(N)CCCN2)C1,0.096
CC(=O)N[C@@]1([Si](C)(C)C)CCC[C@H](CC[C@@]2(N)CCCN2)C1,0.017
CC(=O)N[C@@]1([Si](C)(C)C)CCC[C@@H](CC[C@@]2(N)CCCN2)C1,0.023
CC(=O)N[C@@]1([Si](C)(C)C)CCC[C@H](CC[C@]2(N)CCCN2)C1,0.000

**C10H12ClN (±0.01 eV)**

isomer,relative enthalpy (eV)
Nc1ccc(C/C=C\CCl)cc1,0.054
Nc1ccc(C/C=C/CCl)cc1,0.000

**C10H16FN3O (±0.03 eV)**

isomer,relative enthalpy (eV)
CN[C@@H](C)Oc1cc(F)nc(N(C)C)c1,0.233
CC(C)c1nc(F)cnc1OCN(C)C,0.377
COc1nc(F)cnc1[C@@H](N)C(C)(C)C,0.000